Electron affinities of radicals (computed, gas phase, 298.15 K, machine-learned potential, ±1.9 kJ/mol):

radical	anion	electron affinity (kJ/mol)
[NH]CCOC(=O)NCS	[NH-]CCOC(=O)NCS	110.1
NCCOC(=O)NC[S]	NCCOC(=O)NC[S-]	246.6
O=CCC(=O)NC[S]	O=CCC(=O)NC[S-]	260.0
NC(=S)[N]C=O	NC(=S)[N-]C=O	292.8
O=C[CH]C(=O)NCS	O=C[CH-]C(=O)NCS	300.2
NCCOC(=O)[N]CS	NCCOC(=O)[N-]CS	304.9
[NH]C(=S)NC=O	[NH-]C(=S)NC=O	321.9
O=CCC(=O)[N]CS	O=CCC(=O)[N-]CS	336.1